Enthalpies of isomers (calculated, isolated molecules, 298.15 K)

**C9H13NS (±0.5 kcal/mol)**

| isomer | enthalpy above the lowest of these (kcal/mol) |
| --- | --- |
| C#C/C=C\S[C@@H](C=C)N(C)C | 84.2 |
| NCSCCc1ccccc1 | 7.5 |
| NCc1cccc(CCS)c1 | 4.9 |
| N#C[C@@H]1CCS[C@H]2CCC[C@H]12 | 3.0 |
| CCSCc1ccc(N)cc1 | 0.8 |
| CSc1cccc(C(C)C)n1 | 0.0 |

**C10H12 (±0.2 kcal/mol)**

| isomer | enthalpy above the lowest of these (kcal/mol) |
| --- | --- |
| CC/C=C\c1ccccc1 | 2.0 |
| CC/C=C/c1ccccc1 | 0.0 |

**C8H12OS (±0.2 kcal/mol)**

| isomer | enthalpy above the lowest of these (kcal/mol) |
| --- | --- |
| C=C(C)[C@@H]1CC[C@@H](S)C1=O | 0.5 |
| C=C(C)[C@@H]1CC[C@H](S)C1=O | 0.0 |